Calculated positions (Å), relaxed molecules. Atoms in the order of the SMILES, hydrogens last

22
C7H11FO3
C -0.781 1.316 -2.084
C -0.282 2.353 -1.116
O 0.345 3.324 -1.463
C -0.632 2.165 0.360
C -0.792 0.725 0.760
O -1.834 0.184 1.028
O 0.399 0.101 0.751
C 0.387 -1.310 1.048
C 1.801 -1.672 1.435
C -0.117 -2.081 -0.149
F 0.740 -1.907 -1.225
H -0.189 0.406 -1.966
H -0.675 1.683 -3.099
H -1.819 1.063 -1.872
H -1.581 2.669 0.543
H 0.148 2.642 0.947
H -0.312 -1.483 1.867
H 2.113 -1.089 2.298
H 2.481 -1.476 0.610
H 1.855 -2.729 1.692
H -0.153 -3.144 0.086
H -1.105 -1.738 -0.448

SMILES: CC(=O)CC(=O)O[C@H](C)CF


34
C15H18S
C 1.641 -2.534 -2.926
C 0.354 -2.557 -2.581
C -0.424 -1.343 -2.198
S -0.972 -1.432 -0.452
C 0.580 -1.483 0.360
C 0.792 -1.045 1.606
C -0.225 -0.383 2.487
C 0.226 0.992 2.914
C 0.482 1.293 4.249
C 0.909 2.566 4.622
C 1.083 3.552 3.660
C 0.832 3.260 2.322
C 0.409 1.989 1.954
C -1.669 -1.182 -3.032
C -1.558 -0.461 -4.344
C -2.269 0.184 -3.186
H 2.198 -1.606 -2.941
H 2.166 -3.436 -3.205
H -0.192 -3.494 -2.560
H 0.198 -0.451 -2.304
H 1.380 -1.946 -0.204
H 1.790 -1.157 2.015
H -1.175 -0.308 1.955
H -0.401 -0.995 3.374
H 0.343 0.529 5.003
H 1.103 2.783 5.663
H 1.413 4.539 3.948
H 0.965 4.023 1.568
H 0.218 1.758 0.913
H -2.353 -2.018 -2.989
H -0.584 -0.079 -4.616
H -2.152 -0.821 -5.170
H -1.768 0.995 -2.677
H -3.343 0.266 -3.228

SMILES: C=C[C@H](S/C=C\Cc1ccccc1)C1CC1


24
C10H12O2
C 0.313 -1.589 -5.025
C 0.591 -1.414 -3.865
C 0.908 -1.224 -2.448
C -0.058 -1.958 -1.560
C -0.747 -1.435 -0.542
C -0.721 -0.038 -0.081
C -1.945 0.554 0.539
C -0.776 0.211 1.421
C 0.043 1.334 1.920
O 0.227 2.371 1.330
O 0.574 1.061 3.123
C 1.391 2.108 3.658
H 0.071 -1.734 -6.047
H 1.920 -1.593 -2.268
H 0.919 -0.159 -2.224
H -0.192 -3.008 -1.787
H -1.404 -2.096 0.015
H -0.094 0.663 -0.611
H -2.123 1.605 0.371
H -2.818 -0.076 0.625
H -0.849 -0.650 2.067
H 2.219 2.320 2.988
H 1.751 1.737 4.610
H 0.803 3.012 3.793

SMILES: C#CC/C=C\[C@H]1C[C@@H]1C(=O)OC